Bond strengths of CS(=O)(=O)C1NCCS1, computed (gas phase, 298.15 K, some bonds left out, ±0.5 kcal/mol):

| bond | radicals formed | bond dissociation enthalpy (kcal/mol) |
| --- | --- | --- |
| C-S | C[S](=O)=O + [CH]1NCCS1 | 62.6 |
| C-H | [CH2]S(=O)(=O)C1NCCS1 + hydrogen atom, [H] | 104.4 |
| C-H | CS(=O)(=O)[C]1NCCS1 + hydrogen atom, [H] | 86.2 |
| N-H | CS(=O)(=O)C1[N]CCS1 + hydrogen atom, [H] | 95.0 |
| C-H | CS(=O)(=O)C1N[CH]CS1 + hydrogen atom, [H] | 93.2 |
| C-H | CS(=O)(=O)C1NC[CH]S1 + hydrogen atom, [H] | 92.8 |